Conformers (calculated, gas phase, atoms numbered as in the SMILES, hydrogens last, from a machine-learned potential, ±0.1 kcal/mol):

**NC[C@]1(OC(=O)c2ccncn2)CC[C@](C=O)(S(N)(=O)=O)C1**

conformer,shape,relative energy (kcal/mol)
1,H23-N1-C2-C3 -176°; N1-C2-C3-O4 -58°; C2-C3-O4-C5 -67°; C3-O4-C5-O6 11°; O4-C5-C7-C8 -160°,0.00
2,H23-N1-C2-C3 -169°; N1-C2-C3-O4 -57°; C2-C3-O4-C5 -70°; C3-O4-C5-O6 0°; O4-C5-C7-C8 -179°,0.37
3,H23-N1-C2-C3 -66°; N1-C2-C3-O4 176°; C2-C3-O4-C5 175°; C3-O4-C5-O6 -2°; O4-C5-C7-C8 180°,0.37
4,H23-N1-C2-C3 -74°; N1-C2-C3-O4 -60°; C2-C3-O4-C5 -71°; C3-O4-C5-O6 -2°; O4-C5-C7-C8 177°,0.69
5,H23-N1-C2-C3 -167°; N1-C2-C3-O4 49°; C2-C3-O4-C5 60°; C3-O4-C5-O6 -5°; O4-C5-C7-C8 174°,0.96

**NC[C@]1(OC(=O)c2ccncn2)CC[C@@](C=O)(S(N)(=O)=O)C1**

conformer,shape,relative energy (kcal/mol)
1,H23-N1-C2-C3 -59°; N1-C2-C3-O4 -57°; C2-C3-O4-C5 -65°; C3-O4-C5-O6 1°; O4-C5-C7-C8 -173°; hydrogen bond N19-H···N12 2.29 Å,0.00
2,H23-N1-C2-C3 97°; N1-C2-C3-O4 -163°; C2-C3-O4-C5 -68°; C3-O4-C5-O6 0°; O4-C5-C7-C8 174°,2.11
3,H23-N1-C2-C3 48°; N1-C2-C3-O4 -89°; C2-C3-O4-C5 75°; C3-O4-C5-O6 -9°; O4-C5-C7-C8 -176°; hydrogen bond N1-H···O6 2.14 Å,2.32
4,H23-N1-C2-C3 -70°; N1-C2-C3-O4 61°; C2-C3-O4-C5 177°; C3-O4-C5-O6 -4°; O4-C5-C7-C8 174°; hydrogen bond N19-H···O6 2.18 Å,2.52
5,H23-N1-C2-C3 -70°; N1-C2-C3-O4 -62°; C2-C3-O4-C5 -71°; C3-O4-C5-O6 -1°; O4-C5-C7-C8 176°,2.61

**NC[C@]1(OC(F)(F)F)CCNC1**

conformer,shape,relative energy (kcal/mol)
1,H13-N1-C2-C3 62°; N1-C2-C3-O4 -61°; C2-C3-O4-C5 -52°; C3-O4-C5-F6 80°,0.00
2,H13-N1-C2-C3 -171°; N1-C2-C3-O4 -64°; C2-C3-O4-C5 -53°; C3-O4-C5-F6 -161°,0.45
3,H13-N1-C2-C3 -65°; N1-C2-C3-O4 57°; C2-C3-O4-C5 154°; C3-O4-C5-F6 -82°,0.93
4,H13-N1-C2-C3 61°; N1-C2-C3-O4 66°; C2-C3-O4-C5 -153°; C3-O4-C5-F6 -40°,1.02
5,H13-N1-C2-C3 -175°; N1-C2-C3-O4 -66°; C2-C3-O4-C5 170°; C3-O4-C5-F6 176°,1.45

**NC[C@]1(OCc2nnno2)CC[C@H](/C=N\O)C1**

conformer,shape,relative energy (kcal/mol)
1,H18-N1-C2-C3 -67°; N1-C2-C3-O4 -56°; C2-C3-O4-C5 -73°; C3-O4-C5-C6 -98°; O4-C5-C6-N7 128°,0.00
2,H18-N1-C2-C3 167°; N1-C2-C3-O4 -73°; C2-C3-O4-C5 78°; C3-O4-C5-C6 96°; O4-C5-C6-N7 -127°,0.10
3,H18-N1-C2-C3 64°; N1-C2-C3-O4 -66°; C2-C3-O4-C5 172°; C3-O4-C5-C6 -180°; O4-C5-C6-N7 -129°,0.16
4,H18-N1-C2-C3 49°; N1-C2-C3-O4 -57°; C2-C3-O4-C5 -59°; C3-O4-C5-C6 -154°; O4-C5-C6-N7 -127°,0.68
5,H18-N1-C2-C3 54°; N1-C2-C3-O4 -60°; C2-C3-O4-C5 -60°; C3-O4-C5-C6 -157°; O4-C5-C6-N7 -126°,0.89